# Bond lengths and angles of CC(C)(C)[C@H]1C(=O)N[C@H]1CN (calculated, isolated molecules, atoms numbered as in the SMILES, hydrogens last)

| bond | length (Å) |
| --- | --- |
| C1-C2 | 1.529 |
| C2-C3 | 1.527 |
| C2-C4 | 1.532 |
| C2-C5 | 1.530 |
| C5-C6 | 1.543 |
| C6=O7 | 1.205 |
| C6-N8 | 1.367 |
| N8-C9 | 1.463 |
| C9-C10 | 1.514 |
| C10-N11 | 1.464 |
| C9-C5 | 1.567 |

| angle | value (degrees) |
| --- | --- |
| C1-C2-C3 | 110.0 |
| C1-C2-C4 | 108.3 |
| C1-C2-C5 | 113.5 |
| C3-C2-C4 | 109.0 |
| C3-C2-C5 | 109.6 |
| C4-C2-C5 | 106.4 |
| C2-C5-C6 | 119.1 |
| C2-C5-C9 | 126.6 |
| C6-C5-C9 | 84.9 |
| C5-C6-O7 | 135.8 |
| C5-C6-N8 | 91.4 |
| O7-C6-N8 | 132.7 |
| C6-N8-C9 | 95.7 |
| N8-C9-C10 | 112.5 |